**Computed geometry and vibrations of COC(=O)[C@@H]1N[C@H]2CCCC[C@@H]2O1, C9H15NO3 (gas phase, Å, at the energy minimum)**

28
C9H15NO3
C -1.146 -4.517 0.521
O -0.359 -3.626 -0.278
C -0.668 -2.332 -0.129
O -1.556 -1.923 0.571
C 0.295 -1.459 -0.926
N 1.252 -0.880 0.013
C 0.619 0.406 0.322
C 1.452 1.517 0.911
C 0.526 2.733 1.061
C -0.196 3.105 -0.241
C -0.953 1.925 -0.869
C 0.052 0.815 -1.020
O -0.443 -0.410 -1.552
H -2.199 -4.412 0.276
H -0.791 -5.513 0.284
H -1.002 -4.297 1.576
H 0.802 -2.069 -1.671
H 2.121 -0.709 -0.482
H -0.221 0.193 0.987
H 2.286 1.756 0.243
H 1.871 1.231 1.876
H 1.092 3.591 1.422
H -0.220 2.503 1.826
H 0.541 3.470 -0.962
H -0.882 3.931 -0.053
H -1.766 1.592 -0.221
H -1.383 2.212 -1.829
H 0.877 1.169 -1.657

Vibrational wavenumbers, cm⁻¹: 35, 52, 101, 149, 174, 196, 235, 266, 307, 328, 353, 363, 386, 450, 485, 544, 618, 710, 753, 792, 808, 845, 862, 868, 893, 935, 954, 974, 993, 1027, 1063, 1074, 1078, 1104, 1135, 1155, 1177, 1186, 1192, 1217, 1237, 1242, 1263, 1273, 1315, 1320, 1342, 1354, 1373, 1381, 1383, 1398, 1421, 1430, 1471, 1488, 1494, 1494, 1496, 1503, 1508, 1512, 1812, 2949, 3018, 3024, 3033, 3047, 3053, 3066, 3085, 3087, 3094, 3099, 3103, 3149, 3183, 3498
Zero-point energy: 152.7 kcal/mol
Entropy at 298.15 K (vibrations below 60 cm^-1 counted as 60): 448.8 J/(mol K)
Rotational constants (GHz): 1.976, 0.442, 0.425